Computed conformers (isolated molecules, atoms numbered as in the SMILES, hydrogens last, from a machine-learned potential, ±0.4 kJ/mol):

COCOC(=O)/C=C/C#N:

conformer: shape, energy above the lowest (kJ/mol)
- 1: C1-O2-C3-O4 -72°; O2-C3-O4-C5 -177°; C3-O4-C5-O6 0°; O4-C5-C7-C8 -180°, 0.0
- 2: C1-O2-C3-O4 72°; O2-C3-O4-C5 -179°; C3-O4-C5-O6 0°; O4-C5-C7-C8 4°, 2.7

17
COCOC(=O)/C=C/C#N conformer 1, 0.0 kJ/mol
C 1.996 -1.199 2.216
O 1.055 -2.051 1.579
C 0.770 -1.674 0.297
O -0.030 -0.466 0.349
C -0.436 -0.021 -0.843
O -0.170 -0.550 -1.895
C -1.257 1.206 -0.700
C -1.755 1.786 -1.796
C -2.550 2.971 -1.733
N -3.195 3.932 -1.698
H 2.918 -1.146 1.633
H 1.591 -0.197 2.347
H 2.205 -1.637 3.186
H 0.184 -2.457 -0.174
H 1.664 -1.452 -0.290
H -1.429 1.597 0.292
H -1.560 1.359 -2.771

17
COCOC(=O)/C=C/C#N conformer 2, 2.7 kJ/mol
C -2.431 -0.075 -1.497
O -1.236 -0.483 -2.147
C -0.154 0.282 -1.811
O 0.228 -0.051 -0.453
C 1.264 0.649 0.019
O 1.852 1.497 -0.607
C 1.630 0.276 1.405
C 1.024 -0.712 2.073
C 1.399 -1.055 3.409
N 1.686 -1.342 4.494
H -2.366 -0.233 -0.421
H -2.633 0.980 -1.699
H -3.231 -0.682 -1.906
H -0.364 1.353 -1.843
H 0.669 0.030 -2.474
H 2.432 0.854 1.840
H 0.230 -1.286 1.619

COCOC(=O)/C=C\C#N:

- 1: C1-O2-C3-O4 69°; O2-C3-O4-C5 171°; C3-O4-C5-O6 -1°; O4-C5-C7-C8 -15°, 0.0
- 2: C1-O2-C3-O4 -75°; O2-C3-O4-C5 101°; C3-O4-C5-O6 -2°; O4-C5-C7-C8 -12°, 3.8
- 3: C1-O2-C3-O4 71°; O2-C3-O4-C5 178°; C3-O4-C5-O6 0°; O4-C5-C7-C8 -179°, 4.8

17
COCOC(=O)/C=C\C#N conformer 1, 0.0 kJ/mol
C 0.392 -2.348 1.013
O 0.176 -2.292 -0.394
C -0.731 -1.344 -0.764
O -0.144 -0.036 -0.524
C -0.838 0.987 -1.014
O -1.868 0.886 -1.637
C -0.222 2.306 -0.726
C 0.740 2.569 0.168
C 1.376 1.615 1.022
N 1.929 0.917 1.763
H 1.010 -3.220 1.195
H -0.561 -2.460 1.537
H 0.902 -1.453 1.366
H -0.930 -1.444 -1.826
H -1.657 -1.389 -0.185
H -0.653 3.120 -1.290
H 1.078 3.587 0.296

17
COCOC(=O)/C=C\C#N conformer 2, 3.8 kJ/mol
C -1.305 0.757 -2.176
O -0.809 1.747 -1.286
C 0.413 1.448 -0.739
O 0.302 0.440 0.292
C 0.633 -0.814 -0.028
O 0.985 -1.192 -1.118
C 0.523 -1.743 1.122
C 0.356 -1.421 2.412
C 0.244 -0.103 2.952
N 0.162 0.919 3.491
H -1.593 -0.146 -1.638
H -0.557 0.500 -2.927
H -2.180 1.184 -2.654
H 0.762 2.331 -0.218
H 1.126 1.090 -1.482
H 0.624 -2.784 0.852
H 0.314 -2.213 3.146

17
COCOC(=O)/C=C\C#N conformer 3, 4.8 kJ/mol
C -0.493 0.384 3.135
O -0.874 1.388 2.205
C -0.135 1.364 1.055
O -0.511 0.185 0.301
C 0.119 0.062 -0.874
O 0.928 0.848 -1.297
C -0.323 -1.169 -1.571
C 0.155 -1.552 -2.760
C 1.137 -0.851 -3.527
N 1.922 -0.379 -4.236
H -0.731 -0.609 2.756
H 0.577 0.446 3.347
H -1.055 0.571 4.043
H 0.940 1.307 1.241
H -0.379 2.244 0.468
H -1.067 -1.775 -1.075
H -0.209 -2.463 -3.212

N#CCC(=S)c1ccc(C(F)(F)F)cc1:

- 1: C2-C3-C4-S5 124°; C3-C4-C6-C7 -14°; C8-C9-C10-F11 14°, 0.0
- 2: C2-C3-C4-S5 121°; C3-C4-C6-C7 -11°; C8-C9-C10-F11 56°, 0.3